# Computed bond dissociation enthalpy by substituent (gas phase, 298.15 K, ±2 kJ/mol)

substituent: molecule, product, bond dissociation enthalpy (kJ/mol)
- aminomethyl: NCc1cccc(C(=O)CC=O)c1, NCc1c[c]cc(C(=O)CC=O)c1 + [H], 470.9
- benzyl: O=CCC(=O)c1cccc(Cc2ccccc2)c1, O=CCC(=O)c1c[c]cc(Cc2ccccc2)c1 + [H], 471.3
- methyl: Cc1cccc(C(=O)CC=O)c1, Cc1c[c]cc(C(=O)CC=O)c1 + [H], 471.5
- methylthio: CSc1cccc(C(=O)CC=O)c1, CSc1c[c]cc(C(=O)CC=O)c1 + [H], 471.8
- hydroxymethyl: O=CCC(=O)c1cccc(CO)c1, O=CCC(=O)c1c[c]cc(CO)c1 + [H], 472.8
- carbamoyl: NC(=O)c1cccc(C(=O)CC=O)c1, NC(=O)c1c[c]cc(C(=O)CC=O)c1 + [H], 473.0
- formyl: O=CCC(=O)c1cccc(C=O)c1, O=CCC(=O)c1c[c]cc(C=O)c1 + [H], 473.3
- bromo: O=CCC(=O)c1cccc(Br)c1, O=CCC(=O)c1c[c]cc(Br)c1 + [H], 473.5
- methoxycarbonyl: COC(=O)c1cccc(C(=O)CC=O)c1, COC(=O)c1c[c]cc(C(=O)CC=O)c1 + [H], 473.6
- hydroxy: O=CCC(=O)c1cccc(O)c1, O=CCC(=O)c1c[c]cc(O)c1 + [H], 473.6
- chloro: O=CCC(=O)c1cccc(Cl)c1, O=CCC(=O)c1c[c]cc(Cl)c1 + [H], 474.0
- cyano: N#Cc1cccc(C(=O)CC=O)c1, N#Cc1c[c]cc(C(=O)CC=O)c1 + [H], 475.8